Computed enthalpies of isomers (isolated molecules, 298.15 K, machine-learned potential, ±0.2 kcal/mol)

**C6H11ClO2**

| isomer | enthalpy above the lowest of these (kcal/mol) |
| --- | --- |
| CO[C@@H]1O[C@@H](Cl)C[C@@H]1C | 0.0 |
| CO[C@@H]1O[C@H](Cl)C[C@H]1C | 0.5 |
| CO[C@@H]1O[C@H](Cl)C[C@@H]1C | 0.7 |
| CO[C@@H]1O[C@@H](Cl)C[C@H]1C | 1.0 |

**C12H13N5O2S2**

| isomer | enthalpy above the lowest of these (kcal/mol) |
| --- | --- |
| CC(C)Sc1ccc([N+](=O)[O-])c(/N=C\c2n[nH]c(S)n2)c1 | 0.0 |
| CC(C)Sc1ccc([N+](=O)[O-])c(/N=C/c2n[nH]c(S)n2)c1 | 0.8 |